## Geometry (computed, gas phase, Å, at the energy minimum)

### C=C[C@H]1C=C[C@@H]([SiH3])C=C1, C8H12Si

Rotational constants (GHz): 2.452, 0.857, 0.837

21
C8H12Si
H 2.5376 1.1214 0.1397
H -1.4507 -2.6671 -2.7824
C -0.7797 -1.1319 -1.5035
H -0.4453 -1.8124 -0.7268
H 0.4429 -0.4203 3.7490
C 0.8970 0.6320 -1.0634
H -2.4194 0.7764 -0.0808
H 0.7481 -1.7095 1.7343
C -0.7657 1.0532 1.1742
H 2.6077 -0.5210 2.7053
H -1.6647 -0.9399 -3.4047
C 0.7149 1.0133 1.3922
C 1.4710 0.9363 0.1024
C -1.3407 0.7477 0.0092
C -0.5707 0.3338 -1.2164
C -1.3271 -1.6063 -2.6213
H 1.0328 1.8942 1.9597
Si 1.1518 -0.4865 2.4539
H 1.5017 0.5695 -1.9596
H -0.9564 0.8862 -2.0795
H -1.3851 1.3311 2.0183

### C=C[C@H]1C=C[C@H]([SiH3])C=C1, C8H12Si

Rotational constants (GHz): 3.683, 0.730, 0.676

21
C8H12Si
C 0.5828 -1.0834 -0.4147
H -1.4922 -0.5670 -3.5789
H -2.1119 -1.7548 -0.8197
H -1.0236 1.6494 1.8606
C -1.9795 -1.1810 -2.8322
C -0.5150 -0.2469 -1.0182
H -1.9624 1.2708 -0.3144
C -1.6112 -1.1312 -1.5535
H 1.7194 2.6182 2.6928
C -0.5533 0.9343 1.1959
H 2.3423 2.0617 0.4310
H 0.9443 -1.9098 -1.0145
H 3.3178 0.8669 2.2847
H -2.7741 -1.8332 -3.1650
C 0.6875 0.2567 1.6859
H 0.5385 -0.1042 2.7094
C -1.0736 0.7285 -0.0156
H 1.8825 -1.5300 1.1610
H -0.1096 0.3116 -1.8708
Si 2.0912 1.5179 1.7786
C 1.1000 -0.8744 0.7976

### C=C[C@H]1C=C[C@@H](c2ccc(C(F)(F)F)cc2)C=C1, C15H13F3

Rotational constants (GHz): 1.035, 0.172, 0.160

31
C15H13F3
H -2.8051 -4.5251 1.7237
C 3.0225 1.0087 -1.4235
C -1.6694 -0.2931 2.1384
C 1.1211 2.3056 -0.7378
H 2.8695 -1.1111 -1.1233
H -4.0752 -3.2516 2.1495
H -1.2142 2.2729 0.2934
C 2.3971 2.2408 -1.2866
H -1.5930 -0.6034 3.1735
H -0.2297 1.2062 2.3763
C 2.3762 -0.1559 -1.0180
H 0.6346 3.2659 -0.6271
F 5.1033 2.0291 -1.8326
H -3.6397 -0.9647 1.7168
F 4.2950 0.7860 -3.3896
C -2.2949 -2.5279 1.2879
C -2.6716 -0.5362 -0.1251
H 2.9040 3.1423 -1.5987
C -2.6377 -1.0599 1.2828
H -3.3550 -1.0307 -0.8051
C 1.1042 -0.0799 -0.4719
H -1.3205 -2.7853 0.8849
C -3.0994 -3.4861 1.7439
C -0.9127 0.7110 1.6965
H 0.5994 -0.9813 -0.1499
C -0.9274 1.2154 0.2809
F 5.0830 -0.1140 -1.6029
C 0.4629 1.1508 -0.3254
C 4.3779 0.9278 -2.0574
H -1.9905 0.7770 -1.6044
C -1.9147 0.4667 -0.5691

### C=C[C@H]1C=C[C@H](c2ccc(C(F)(F)F)cc2)C=C1, C15H13F3

Rotational constants (GHz): 1.450, 0.151, 0.147

31
C15H13F3
C 0.1008 0.5663 0.9964
C 2.6369 -1.0648 0.9006
C -2.1443 1.4683 0.2403
F -4.0097 1.8282 -3.7390
C 3.7183 -1.0675 1.9518
H 1.3513 -2.5540 1.9022
H 2.9537 -1.7606 0.1153
F -5.4238 1.1565 -2.2652
H -2.1831 2.0625 1.1438
H 1.3609 2.0210 -0.0868
C 0.2271 -0.8268 1.5462
C 1.3430 -1.5532 1.4872
C -3.1447 0.7656 -1.8267
C -1.0114 -0.1171 -1.1622
H 5.5744 -1.7667 2.6637
C -4.2488 0.8655 -2.8347
C 2.4948 0.3066 0.3044
H -0.6643 -1.2498 1.9939
C -3.1934 1.5325 -0.6704
C -2.0518 -0.0602 -2.0767
H 5.0175 -2.4512 1.0398
C 1.3800 1.0348 0.3613
H 3.5445 -0.4186 2.8037
H -0.1475 1.2448 1.8202
H -0.1621 -0.7614 -1.3479
H -4.0448 2.1691 -0.4790
H -2.0226 -0.6581 -2.9759
C -1.0463 0.6460 0.0057
F -4.4084 -0.2731 -3.5186
H 3.3754 0.7153 -0.1764
C 4.8284 -1.7998 1.8831